# Calculated conformers (gas phase, atoms numbered as in the SMILES, hydrogens last, ±0.1 kcal/mol)

## O=CCOC(=O)CC=O

conformer	shape	ΔE (kcal/mol)
1	O1-C2-C3-O4 0°; C2-C3-O4-C5 -73°; C3-O4-C5-O6 -8°; O4-C5-C7-C8 158°; C5-C7-C8-O9 -140°	0.00
2	O1-C2-C3-O4 1°; C2-C3-O4-C5 -73°; C3-O4-C5-O6 -9°; O4-C5-C7-C8 -60°; C5-C7-C8-O9 142°	0.35
3	O1-C2-C3-O4 -1°; C2-C3-O4-C5 74°; C3-O4-C5-O6 7°; O4-C5-C7-C8 -170°; C5-C7-C8-O9 -153°	0.50
4	O1-C2-C3-O4 -1°; C2-C3-O4-C5 74°; C3-O4-C5-O6 7°; O4-C5-C7-C8 -42°; C5-C7-C8-O9 138°	1.14
5	O1-C2-C3-O4 1°; C2-C3-O4-C5 -177°; C3-O4-C5-O6 0°; O4-C5-C7-C8 175°; C5-C7-C8-O9 -136°	2.34

## Fc1ccc(CSSCOC(F)(F)F)cc1

conformer	shape	ΔE (kcal/mol)
1	C4-C5-C6-S7 74°; C5-C6-S7-S8 60°; C6-S7-S8-C9 -89°; S7-S8-C9-O10 -73°; S8-C9-O10-C11 151°	0.00
2	C4-C5-C6-S7 -73°; C5-C6-S7-S8 -57°; C6-S7-S8-C9 -84°; S7-S8-C9-O10 78°; S8-C9-O10-C11 97°	0.21
3	C4-C5-C6-S7 -101°; C5-C6-S7-S8 56°; C6-S7-S8-C9 85°; S7-S8-C9-O10 -76°; S8-C9-O10-C11 176°	0.25
4	C4-C5-C6-S7 -103°; C5-C6-S7-S8 62°; C6-S7-S8-C9 -88°; S7-S8-C9-O10 -95°; S8-C9-O10-C11 85°	0.54

## NC[C@H]1CCC[C@H](/N=N/c2ccncn2)S1

conformer	shape	ΔE (kcal/mol)
1	H17-N1-C2-C3 60°; N1-C2-C3-C4 170°; C6-C7-N8-N9 -122°; N8-N9-C10-C11 140°; C2 on C3 axial; N8 on C7 equatorial	0.00
2	H17-N1-C2-C3 170°; N1-C2-C3-C4 -74°; C6-C7-N8-N9 126°; N8-N9-C10-C11 -36°; C2 on C3 axial; N8 on C7 equatorial	0.58
3	H17-N1-C2-C3 -63°; N1-C2-C3-C4 60°; C6-C7-N8-N9 124°; N8-N9-C10-C11 30°; C2 on C3 axial; N8 on C7 equatorial	0.67
4	H17-N1-C2-C3 -60°; N1-C2-C3-C4 60°; C6-C7-N8-N9 121°; N8-N9-C10-C11 -40°	1.44
5	H17-N1-C2-C3 -61°; N1-C2-C3-C4 171°; C6-C7-N8-N9 120°; N8-N9-C10-C11 -143°	1.69

## NC[C@H]1CCC[C@@H](/N=N/c2ccncn2)S1

conformer	shape	ΔE (kcal/mol)
1	H17-N1-C2-C3 -178°; N1-C2-C3-C4 174°; C6-C7-N8-N9 -125°; N8-N9-C10-C11 38°; C2 on C3 axial; N8 on C7 axial	0.00
2	H17-N1-C2-C3 -67°; N1-C2-C3-C4 -51°; C6-C7-N8-N9 -128°; N8-N9-C10-C11 -154°; C2 on C3 axial; N8 on C7 axial; hydrogen bond N1-H···N8 2.25 Å	1.57
3	H17-N1-C2-C3 61°; N1-C2-C3-C4 169°; C6-C7-N8-N9 -119°; N8-N9-C10-C11 36°; C2 on C3 equatorial; N8 on C7 equatorial	1.86
4	H17-N1-C2-C3 -58°; N1-C2-C3-C4 175°; C6-C7-N8-N9 -119°; N8-N9-C10-C11 -26°; C2 on C3 equatorial; N8 on C7 equatorial	2.03
5	H17-N1-C2-C3 177°; N1-C2-C3-C4 -56°; C6-C7-N8-N9 -118°; N8-N9-C10-C11 -25°; C2 on C3 equatorial; N8 on C7 equatorial	2.52